**Calculated bonds broken and formed (isolated molecules, 298.15 K, bond dissociation enthalpies in kJ/mol, ±2 kJ/mol)**

CN(CBr)C(=O)CS + O -> CO + O=C(CS)NCBr
Broken: C-N in CN(CBr)C(=O)CS 386.0, O-H in O 496.4
Formed: C-O in CO 384.1, N-H in O=C(CS)NCBr 461.7
ΔH = 882.4 - 845.8 = 36.6 kJ/mol

[SiH3]CPCCl + O -> OCCl + [SiH3]CP
Broken: C-P in [SiH3]CPCCl 289.4, O-H in O 496.4
Formed: C-O in OCCl 395.7, P-H in [SiH3]CP 336.2
ΔH = 785.8 - 731.9 = 53.9 kJ/mol

Fc1ccc(Cl)nc1 + BrBr -> Fc1cnc(Cl)cc1Br + Br
Broken: C-H in Fc1ccc(Cl)nc1 481.9, Br-Br in BrBr 192.5
Formed: C-Br in Fc1cnc(Cl)cc1Br 341.0, H-Br in Br 364.7
ΔH = 674.4 - 705.7 = -31.3 kJ/mol

C#CCNC(=O)C(N)S + ClCl -> C#CCl + NC(S)C(=O)NCCl
Broken: C-C in C#CCNC(=O)C(N)S 484.0, Cl-Cl in ClCl 242.0
Formed: C-Cl in C#CCl 458.6, C-Cl in NC(S)C(=O)NCCl 324.5
ΔH = 726.0 - 783.1 = -57.1 kJ/mol

CC=C(C1CC1)C(F)(F)F + OO -> OC(F)(F)F + CC=C(O)C1CC1
Broken: C-C in CC=C(C1CC1)C(F)(F)F 441.4, O-O in OO 209.5
Formed: C-O in OC(F)(F)F 479.6, C-O in CC=C(O)C1CC1 448.6
ΔH = 650.9 - 928.2 = -277.3 kJ/mol